Heart of single atoms of Si, Si20, calculated

Start (Å):
Si -0.13 2.30 -0.01
Si 1.04 4.29 0.00
Si 2.92 5.46 -0.10
Si 5.16 5.33 -0.00
Si 6.92 3.87 0.14
Si 7.45 1.61 0.03
Si 6.66 -0.31 0.07
Si 5.29 -2.12 -0.00
Si 3.54 -3.64 -0.05
Si 1.87 -5.21 -0.04
Si 0.50 -6.79 0.01
Si -1.96 -5.07 0.00
Si -3.53 -3.86 -0.05
Si -5.28 -2.09 -0.00
Si -6.66 -0.25 0.01
Si -7.50 1.69 0.10
Si -6.92 3.85 -0.00
Si -5.16 5.28 -0.13
Si -2.96 5.46 -0.01
Si -1.09 4.31 0.08

Relaxed: Si20
Energy released: 2436 kJ/mol, ±2%

* * *

Spiral of single atoms of C and H, C14H14

Start (Å):
C -0.94 0.07 0.05
H -0.85 -0.87 0.07
C 0.10 -1.47 0.04
H 1.03 -1.29 -0.04
C 1.72 -0.49 0.10
H 1.81 0.31 0.03
C 1.61 1.32 -0.05
H 0.94 1.91 -0.02
C 0.05 2.34 -0.06
H -0.97 2.25 -0.05
C -1.82 1.92 0.04
H -2.47 1.17 0.01
C -2.74 0.19 0.04
H -2.73 -0.77 0.09
C -2.51 -1.67 0.06
H -1.81 -2.49 0.01
C -1.09 -3.00 -0.08
H -0.25 -3.32 0.00
C 0.81 -3.36 -0.01
H 1.66 -2.89 0.02
C 2.51 -2.38 0.06
H 3.17 -1.74 -0.08
C 3.62 -0.86 -0.00
H 3.74 0.13 0.02
C 3.65 1.09 -0.03
H 3.22 2.00 0.02
C 2.81 2.78 -0.06
H 2.06 3.55 0.04

Relaxed: C3H4, 2 C3H2, 2 C2H2 and CH2
Energy released: 2062 kcal/mol, ±2%

* * *

Stick-man of single atoms of C, H, N and O, C5H4N4O5

Start (Å):
C 1.13 0.08 0.11
O -0.68 1.07 0.15
H -1.32 -0.05 0.02
C -0.80 -1.13 0.07
N 0.67 -1.10 -0.01
O 0.06 -2.45 0.08
H 0.12 -3.72 0.12
C 0.05 -4.99 0.03
N -2.94 -1.38 0.03
O -1.74 -1.74 -0.06
H 1.77 -1.95 0.03
C 2.94 -1.47 0.02
N -1.99 -8.21 0.08
O -1.43 -7.38 0.11
H -0.85 -6.31 -0.01
C 0.87 -6.36 -0.02
N 1.50 -7.27 0.04
O 2.14 -8.36 -0.06

Relaxed: 2 C2H2NO, CO and 2 NO
Energy released: 30.4 eV, ±2%

Heated to 2200 K, 1.5 ps at each temperature: C2H2N2O2, C2H2NO, CO and NO